# Calculated enthalpies of isomers of C7H7BN6O3S (gas phase, 298.15 K, ±0.012 eV)

isomer: relative enthalpy (eV)
O/N=C(/N=N/c1nnc[nH]1)c1sccc1B(O)O: 0.000
O/N=C(\N=N\c1nnc[nH]1)c1sccc1B(O)O: 0.064
O/N=C(/N=N\c1nnc[nH]1)c1sccc1B(O)O: 0.232
O/N=C(\N=N/c1nnc[nH]1)c1sccc1B(O)O: 0.327